Conformers, calculated (gas phase, atoms numbered as in the SMILES, hydrogens last, machine-learned potential, ±0.4 kJ/mol)

C=CCC(=C=O)Cc1ccc([N+](=O)[O-])cc1:

conformer	shape	relative energy (kJ/mol)
1	C1-C2-C3-C4 115°; C2-C3-C4-C5 119°; C3-C4-C7-C8 -60°; C4-C7-C8-C9 -59°; C10-C11-N12-O13 -180°	0.00
2	C1-C2-C3-C4 16°; C2-C3-C4-C5 -112°; C3-C4-C7-C8 59°; C4-C7-C8-C9 -107°; C10-C11-N12-O13 0°	3.14
3	C1-C2-C3-C4 -122°; C2-C3-C4-C5 -111°; C3-C4-C7-C8 -70°; C4-C7-C8-C9 126°; C10-C11-N12-O13 0°	5.53

C#CN1C[C@H](C(=O)OC)CC1=O:

conformer	shape	relative energy (kJ/mol)
1	C4-C5-C6-O7 -23°; C5-C6-O8-C9 177°	0.00
2	C4-C5-C6-O7 -106°; C5-C6-O8-C9 -178°	0.15
3	C4-C5-C6-O7 3°; C5-C6-O8-C9 -180°	1.45
4	C4-C5-C6-O7 -121°; C5-C6-O8-C9 179°	2.05
5	C4-C5-C6-O7 -114°; C5-C6-O8-C9 -179°	2.09

N#C/C=C/C=C/C=C/c1ccco1:

conformer	shape	relative energy (kJ/mol)
1	C3-C4-C5-C6 180°; C5-C6-C7-C8 180°; C7-C8-C9-C10 180°	0.00
2	C3-C4-C5-C6 180°; C5-C6-C7-C8 -180°; C7-C8-C9-C10 0°	5.51
3	C3-C4-C5-C6 180°; C5-C6-C7-C8 -18°; C7-C8-C9-C10 179°	13.79
4	C3-C4-C5-C6 22°; C5-C6-C7-C8 -179°; C7-C8-C9-C10 180°	13.87
5	C3-C4-C5-C6 -23°; C5-C6-C7-C8 178°; C7-C8-C9-C10 -4°	19.45

N#C/C=C/C=C/C=C\c1ccco1:

conformer	shape	relative energy (kJ/mol)
1	C3-C4-C5-C6 180°; C5-C6-C7-C8 180°; C7-C8-C9-C10 -180°	0.00
2	C3-C4-C5-C6 -180°; C5-C6-C7-C8 173°; C7-C8-C9-C10 -24°	6.31
3	C3-C4-C5-C6 -21°; C5-C6-C7-C8 -180°; C7-C8-C9-C10 -180°	13.19
4	C3-C4-C5-C6 -22°; C5-C6-C7-C8 -175°; C7-C8-C9-C10 26°	20.20
5	C3-C4-C5-C6 180°; C5-C6-C7-C8 -36°; C7-C8-C9-C10 178°	22.47